**Conformers, calculated (gas phase, atoms numbered as in the SMILES, hydrogens last, from a machine-learned potential, ±0.4 kJ/mol)**

C[C@H]1CN[C@H]1[N+](=O)[O-]

| conformer | shape | relative energy (kJ/mol) |
| --- | --- | --- |
| 1 | N4-C5-N6-O7 9° | 0.00 |
| 2 | N4-C5-N6-O7 171° | 10.66 |

C[C@H]1CN[C@@H]1[N+](=O)[O-]

| conformer | shape | relative energy (kJ/mol) |
| --- | --- | --- |
| 1 | N4-C5-N6-O7 -180° | 0.00 |
| 2 | N4-C5-N6-O7 -140° | 7.24 |

C[C@H]1CN[C@]2(C(=O)n3cnnn3)C[C@H](C#N)C[C@H]2C1

| conformer | shape | relative energy (kJ/mol) |
| --- | --- | --- |
| 1 | N4-C5-C6-O7 128°; C5-C6-N8-C9 178°; C1 on C2 equatorial; C6 on C5 axial; C13 on C5 equatorial; C17 on C18 equatorial; hydrogen bond N4-H···N12 2.22 Å | 0.00 |
| 2 | N4-C5-C6-O7 126°; C5-C6-N8-C9 167°; C1 on C2 equatorial; C6 on C5 axial; C13 on C5 equatorial; C17 on C18 equatorial | 17.45 |
| 3 | N4-C5-C6-O7 137°; C5-C6-N8-C9 3°; C1 on C2 equatorial; C6 on C5 axial; C13 on C5 equatorial; C17 on C18 equatorial | 18.17 |
| 4 | N4-C5-C6-O7 130°; C5-C6-N8-C9 -22°; C1 on C2 equatorial; C6 on C5 axial; C13 on C5 equatorial; C17 on C18 equatorial | 30.30 |

C[C@H]1CN[C@]2(C(=O)n3cnnn3)C[C@H](C#N)C[C@@H]2C1

| conformer | shape | relative energy (kJ/mol) |
| --- | --- | --- |
| 1 | N4-C5-C6-O7 126°; C5-C6-N8-C9 178°; C1 on C2 equatorial; C6 on C5 axial; C13 on C5 equatorial; C17 on C18 axial; hydrogen bond N4-H···N12 2.26 Å | 0.00 |
| 2 | N4-C5-C6-O7 -3°; C5-C6-N8-C9 -178°; C1 on C2 equatorial; C6 on C5 axial; C13 on C5 equatorial; C17 on C18 axial | 3.13 |
| 3 | N4-C5-C6-O7 8°; C5-C6-N8-C9 -179°; C1 on C2 equatorial; C6 on C5 axial; C13 on C5 equatorial; C17 on C18 axial | 13.45 |
| 4 | N4-C5-C6-O7 135°; C5-C6-N8-C9 4°; C1 on C2 equatorial; C6 on C5 axial; C13 on C5 equatorial; C17 on C18 axial | 18.85 |

C[C@H]1CN[C@]2(C(=O)n3cnnn3)C[C@@H](C#N)C[C@H]2C1

| conformer | shape | relative energy (kJ/mol) |
| --- | --- | --- |
| 1 | N4-C5-C6-O7 119°; C5-C6-N8-C9 -175°; C1 on C2 equatorial; C6 on C5 axial; C13 on C5 equatorial; C17 on C18 equatorial; hydrogen bond N4-H···N12 2.24 Å | 0.00 |
| 2 | N4-C5-C6-O7 120°; C5-C6-N8-C9 174°; C1 on C2 equatorial; C6 on C5 axial; C13 on C5 equatorial; C17 on C18 equatorial | 20.52 |
| 3 | N4-C5-C6-O7 132°; C5-C6-N8-C9 -2°; C1 on C2 equatorial; C6 on C5 axial; C13 on C5 equatorial; C17 on C18 equatorial | 27.12 |
| 4 | N4-C5-C6-O7 -44°; C5-C6-N8-C9 166°; C1 on C2 equatorial; C6 on C5 axial; C13 on C5 equatorial; C17 on C18 equatorial | 30.80 |

C[C@H]1CN[C@H]2[C@@H](C#N)CN[C@]2(OCc2ccco2)S[C@@H]1S(C)(=O)=O

| conformer | shape | relative energy (kJ/mol) |
| --- | --- | --- |
| 1 | N10-C11-O12-C13 -53°; C11-O12-C13-C14 86°; O12-C13-C14-C15 68°; S19-C20-S21-C22 65° | 0.00 |
| 2 | N10-C11-O12-C13 -56°; C11-O12-C13-C14 -174°; O12-C13-C14-C15 -103°; S19-C20-S21-C22 62° | 11.23 |
| 3 | N10-C11-O12-C13 -52°; C11-O12-C13-C14 -162°; O12-C13-C14-C15 -103°; S19-C20-S21-C22 -60° | 11.88 |
| 4 | N10-C11-O12-C13 -75°; C11-O12-C13-C14 58°; O12-C13-C14-C15 -115°; S19-C20-S21-C22 -59° | 18.67 |
| 5 | N10-C11-O12-C13 -62°; C11-O12-C13-C14 -168°; O12-C13-C14-C15 100°; S19-C20-S21-C22 -59° | 22.62 |